Calculated conformers (isolated molecules, atoms numbered as in the SMILES, hydrogens last, ±0.004 eV)

C[S@@](=O)[C@@H]1CCC=C[C@@H]1B(O)O

conformer  shape                                                                                                          relative energy (eV)
1          C1-S2-C4-C5 -72°; C8-C9-B10-O11 50°; C9-B10-O11-H24 179°; C9-B10-O12-H25 -8°; hydrogen bond O12-H···O3 1.74 Å  0.000
2          C1-S2-C4-C5 -170°; C8-C9-B10-O11 -54°; C9-B10-O11-H24 -178°; C9-B10-O12-H25 179°                               0.317
3          C1-S2-C4-C5 72°; C8-C9-B10-O11 148°; C9-B10-O11-H24 172°; C9-B10-O12-H25 179°                                  0.357

C[S@@](=O)[C@@H]1CCC=C[C@H]1B(O)O

conformer  shape                                                                              relative energy (eV)
1          C1-S2-C4-C5 50°; C8-C9-B10-O11 74°; C9-B10-O11-H24 -179°; C9-B10-O12-H25 -18°      0.000
2          C1-S2-C4-C5 -71°; C8-C9-B10-O11 99°; C9-B10-O11-H24 -178°; C9-B10-O12-H25 -6°      0.038
3          C1-S2-C4-C5 -67°; C8-C9-B10-O11 167°; C9-B10-O11-H24 4°; C9-B10-O12-H25 -177°      0.045
4          C1-S2-C4-C5 54°; C8-C9-B10-O11 -95°; C9-B10-O11-H24 179°; C9-B10-O12-H25 178°      0.079
5          C1-S2-C4-C5 -156°; C8-C9-B10-O11 -134°; C9-B10-O11-H24 -177°; C9-B10-O12-H25 178°  0.179

C[S@@](=O)[C@H]1CCC=C[C@H]1B(O)O

conformer  shape                                                                                                          relative energy (eV)
1          C1-S2-C4-C5 85°; C8-C9-B10-O11 15°; C9-B10-O11-H24 -178°; C9-B10-O12-H25 -6°; hydrogen bond O12-H···O3 1.87 Å  0.000
2          C1-S2-C4-C5 87°; C8-C9-B10-O11 18°; C9-B10-O11-H24 0°; C9-B10-O12-H25 -5°; hydrogen bond O12-H···O3 1.92 Å     0.043
3          C1-S2-C4-C5 152°; C8-C9-B10-O11 64°; C9-B10-O11-H24 -177°; C9-B10-O12-H25 -23°                                 0.165